Effects of one substituent (computed, isolated molecules)

Length of the C-C bond:

substituent,molecule,length of the C-C bond (Å)
carboxy,NC(=O)CC(=S)C(=O)O,1.495
H,NC(=O)CC=S,1.497
chloro,NC(=O)CC(=S)Cl,1.499
phenoxy,NC(=O)CC(=S)Oc1ccccc1,1.501
methoxy,COC(=S)CC(N)=O,1.504
ethyl,CCC(=S)CC(N)=O,1.510
phenyl,NC(=O)CC(=S)c1ccccc1,1.512

substituent,molecule,length of the C-C bond (Å)
H,CC(=S)OCCCl,1.496
tert-butyl,CC(C)(C)CC(=S)OCCCl,1.500
allyl,C=CCCC(=S)OCCCl,1.500
methoxymethyl,COCCC(=S)OCCCl,1.504
4-aminophenyl,Nc1ccc(CC(=S)OCCCl)cc1,1.505
trifluoromethyl,FC(F)(F)CC(=S)OCCCl,1.507
cyano,N#CCC(=S)OCCCl,1.514

Length of the C=O bond:

substituent,molecule,length of the C=O bond (Å)
fluoro,CC(=O)COC(=O)NCF,1.204
nitro,CC(=O)COC(=O)NC[N+](=O)[O-],1.204
bromo,CC(=O)COC(=O)NCBr,1.204
chloro,CC(=O)COC(=O)NCCl,1.205
hydroxy,CC(=O)COC(=O)NCO,1.206
cyano,CC(=O)COC(=O)NCC#N,1.207
trifluoromethyl,CC(=O)COC(=O)NCC(F)(F)F,1.207
acetoxy,CC(=O)COC(=O)NCOC(C)=O,1.207
methoxycarbonyl,COC(=O)CNC(=O)OCC(C)=O,1.208
ethynyl,C#CCNC(=O)OCC(C)=O,1.208
carbamoyl,CC(=O)COC(=O)NCC(N)=O,1.208
methoxy,COCNC(=O)OCC(C)=O,1.208
methylsulfonyl,CC(=O)COC(=O)NCS(C)(=O)=O,1.208
vinyl,C=CCNC(=O)OCC(C)=O,1.208
mercapto,CC(=O)COC(=O)NCS,1.209
dimethylamino,CC(=O)COC(=O)NCN(C)C,1.209
H,CNC(=O)OCC(C)=O,1.209
methylthio,CSCNC(=O)OCC(C)=O,1.209
methyl,CCNC(=O)OCC(C)=O,1.210
ethyl,CCCNC(=O)OCC(C)=O,1.210
benzyl,CC(=O)COC(=O)NCCc1ccccc1,1.210
tert-butyl,CC(=O)COC(=O)NCC(C)(C)C,1.210
isopropyl,CC(=O)COC(=O)NCC(C)C,1.210
phenyl,CC(=O)COC(=O)NCc1ccccc1,1.210
carboxy,CC(=O)COC(=O)NCC(=O)O,1.210
formyl,CC(=O)COC(=O)NCC=O,1.210
cyclopropyl,CC(=O)COC(=O)NCC1CC1,1.211
amino,CC(=O)COC(=O)NCN,1.211
acetamido,CC(=O)COC(=O)NCNC(C)=O,1.211
acetyl,CC(=O)CNC(=O)OCC(C)=O,1.211
aminomethyl,CC(=O)COC(=O)NCCN,1.212
hydroxymethyl,CC(=O)COC(=O)NCCO,1.216